# Computed geometry of COC(=O)/C=C/C=C/C=C/C1CC1, C11H14O2 (gas phase, Å, at the energy minimum)

Rotational constants (GHz): 4.468, 0.174, 0.170

27
COC(=O)/C=C/C=C/C=C/C1CC1 C11H14O2
H 1.873 4.515 -0.920
C 0.196 1.596 -1.192
H 1.319 -0.256 -1.062
H -0.603 4.262 -1.059
C -0.534 -3.712 1.988
C -0.085 4.563 -1.956
C -0.096 -1.697 0.679
H 1.865 5.526 -2.440
H -1.991 -5.746 4.007
C -1.176 -5.505 3.335
H 1.850 1.650 -2.466
C 0.441 0.263 -0.689
H -1.774 -1.905 1.966
O 0.429 -4.348 1.629
H 0.890 3.642 -3.699
H -0.224 -5.530 3.860
H -0.636 5.238 -2.591
H 0.786 -2.209 0.309
C 0.814 3.565 -2.622
C 0.989 2.198 -2.092
C 1.404 4.736 -1.867
C -0.879 -2.349 1.555
H -1.236 0.146 0.578
H -1.139 -6.206 2.506
H -0.681 2.109 -0.816
C -0.356 -0.363 0.200
O -1.446 -4.184 2.860